One bond to hydrogen stretched or pressed, calculated positions (Å) and forces (eV/Å, ±0.009). Atoms in the order of the SMILES, hydrogens last

molecule	bond	relaxed length (Å)	length (Å)	force on H, away from its neighbour (eV/Å)	energy above the relaxed shape (eV)
N#CCC=C=CCc1cccs1	C7–H18	1.089	1.199	-2.651	0.161

N#CCC=C=CCc1cccs1

atom	x (Å)	y (Å)	z (Å)	Fx (eV/Å)	Fy (eV/Å)	Fz (eV/Å)
N1	-3.050	-2.845	-2.378	-0.009	-0.004	-0.020
C2	-2.627	-2.717	-1.310	0.008	0.008	0.026
C3	-2.068	-2.560	0.036	0.011	-0.019	0.001
C4	-0.578	-2.812	0.048	-0.024	0.018	0.004
C5	0.284	-1.893	0.397	0.013	-0.009	0.008
C6	1.127	-0.949	0.719	-0.042	-0.014	-0.105
C7	1.703	0.025	-0.283	-0.777	-0.593	-2.159
C8	1.282	1.434	0.008	-0.041	-0.035	-0.089
C9	0.210	2.113	-0.500	0.012	0.048	0.041
C10	0.068	3.419	0.046	-0.009	-0.029	-0.017
C11	1.036	3.706	0.965	-0.003	0.028	0.011
S12	2.120	2.396	1.162	0.016	-0.021	0.002
H13	-2.580	-3.262	0.696	0.002	0.006	-0.005
H14	-2.282	-1.553	0.389	0.004	0.002	0.000
H15	-0.239	-3.796	-0.250	0.005	-0.005	-0.003
H16	1.420	-0.828	1.757	0.012	0.016	-0.008
H17	2.791	-0.050	-0.271	-0.006	-0.025	-0.090
H18	1.332	-0.274	-1.383	0.831	0.657	2.430
H19	-0.452	1.689	-1.240	-0.007	-0.013	-0.023
H20	-0.709	4.113	-0.234	0.005	-0.004	0.001
H21	1.176	4.616	1.524	-0.002	-0.012	-0.006